# Enthalpies of homolysis of C#Cc1ccc(O)cc1, computed (isolated molecules, 298.15 K, ±0.5 kcal/mol)

| bond | radicals formed | enthalpy of homolysis (kcal/mol) |
| --- | --- | --- |
| C-C | [C]#C + Oc1cc[c]cc1 | 140.9 |
| C-H | [C]#Cc1ccc(O)cc1 + [H] (hydrogen atom) | 128.9 |
| C-H | C#Cc1[c]cc(O)cc1 + [H] (hydrogen atom) | 114.0 |
| C-H | C#Cc1c[c]c(O)cc1 + [H] (hydrogen atom) | 113.5 |
| C-O | C#Cc1cc[c]cc1 + [OH] (hydroxyl radical) | 111.9 |
| O-H | C#Cc1ccc([O])cc1 + [H] (hydrogen atom) | 86.1 |